**Conformers, calculated (isolated molecules, atoms numbered as in the SMILES, hydrogens last, from a machine-learned potential, ±0.4 kJ/mol)**

CC#CC[C@@H](O)c1ccco1

| conformer | shape | relative energy (kJ/mol) |
| --- | --- | --- |
| 1 | C3-C4-C5-O6 -57°; C4-C5-O6-H18 51°; C4-C5-C7-C8 -129° | 0.00 |
| 2 | C3-C4-C5-O6 58°; C4-C5-O6-H18 -50°; C4-C5-C7-C8 -114° | 0.89 |
| 3 | C3-C4-C5-O6 170°; C4-C5-O6-H18 170°; C4-C5-C7-C8 3° | 3.91 |
| 4 | C3-C4-C5-O6 174°; C4-C5-O6-H18 77°; C4-C5-C7-C8 118° | 4.63 |
| 5 | C3-C4-C5-O6 -57°; C4-C5-O6-H18 58°; C4-C5-C7-C8 105° | 6.70 |

C=COC/C=C/[SiH3]

| conformer | shape | relative energy (kJ/mol) |
| --- | --- | --- |
| 1 | C1-C2-O3-C4 0°; C2-O3-C4-C5 180°; O3-C4-C5-C6 0° | 0.00 |
| 2 | C1-C2-O3-C4 -1°; C2-O3-C4-C5 -178°; O3-C4-C5-C6 -131° | 2.09 |
| 3 | C1-C2-O3-C4 -6°; C2-O3-C4-C5 83°; O3-C4-C5-C6 1° | 2.69 |
| 4 | C1-C2-O3-C4 0°; C2-O3-C4-C5 75°; O3-C4-C5-C6 -142° | 4.27 |
| 5 | C1-C2-O3-C4 -1°; C2-O3-C4-C5 81°; O3-C4-C5-C6 130° | 6.30 |

O=P(O)(O)Oc1cccc(F)c1

| conformer | shape | relative energy (kJ/mol) |
| --- | --- | --- |
| 1 | O1-P2-O3-H13 -19°; O1-P2-O4-H14 -20°; O1-P2-O5-C6 -59°; P2-O5-C6-C7 -130° | 0.00 |
| 2 | O1-P2-O3-H13 176°; O1-P2-O4-H14 12°; O1-P2-O5-C6 59°; P2-O5-C6-C7 131° | 3.80 |
| 3 | O1-P2-O3-H13 3°; O1-P2-O4-H14 180°; O1-P2-O5-C6 60°; P2-O5-C6-C7 -36° | 5.88 |
| 4 | O1-P2-O3-H13 14°; O1-P2-O4-H14 -16°; O1-P2-O5-C6 -179°; P2-O5-C6-C7 179° | 8.46 |

N#CCC[C@@H](Cl)c1ccncc1

| conformer | shape | relative energy (kJ/mol) |
| --- | --- | --- |
| 1 | C2-C3-C4-C5 -56°; C3-C4-C5-Cl6 -180°; C4-C5-C7-C8 -69° | 0.00 |
| 2 | C2-C3-C4-C5 60°; C3-C4-C5-Cl6 62°; C4-C5-C7-C8 104° | 0.36 |
| 3 | C2-C3-C4-C5 180°; C3-C4-C5-Cl6 62°; C4-C5-C7-C8 118° | 5.04 |
| 4 | C2-C3-C4-C5 180°; C3-C4-C5-Cl6 -66°; C4-C5-C7-C8 77° | 5.21 |
| 5 | C2-C3-C4-C5 -82°; C3-C4-C5-Cl6 -68°; C4-C5-C7-C8 77° | 10.31 |